Calculated acidities of CC(=O)C(N)C(=O)OCN (isolated molecules, 298.15 K, ±2 kJ/mol):

| ion formed | atom | deprotonation enthalpy (kJ/mol) |
| --- | --- | --- |
| CC(=O)[C-](N)C(=O)OCN | C | 1433.1 |
| [CH2-]C(=O)C(N)C(=O)OCN | C | 1496.2 |
| CC(=O)C([NH-])C(=O)OCN | N | 1573.7 |